Conformers, computed (isolated molecules, atoms numbered as in the SMILES, hydrogens last, ±0.4 kJ/mol):

C=Cc1ccnn1[Si](C)(C)CC(C)(C)C:

| conformer | shape | energy above the lowest (kJ/mol) |
| --- | --- | --- |
| 1 | C1-C2-C3-C4 -15°; N6-N7-Si8-C9 -9°; N7-Si8-C11-C12 -61°; Si8-C11-C12-C13 -64° | 0.0 |
| 2 | C1-C2-C3-C4 -7°; N6-N7-Si8-C9 130°; N7-Si8-C11-C12 53°; Si8-C11-C12-C13 -67° | 0.1 |
| 3 | C1-C2-C3-C4 -26°; N6-N7-Si8-C9 -52°; N7-Si8-C11-C12 49°; Si8-C11-C12-C13 50° | 0.3 |
| 4 | C1-C2-C3-C4 -25°; N6-N7-Si8-C9 178°; N7-Si8-C11-C12 -73°; Si8-C11-C12-C13 45° | 3.1 |
| 5 | C1-C2-C3-C4 -8°; N6-N7-Si8-C9 122°; N7-Si8-C11-C12 -162°; Si8-C11-C12-C13 -48° | 4.4 |

N#C[C@]1(/C=N/O)CCCC[C@@H]1Cl:

| conformer | shape | energy above the lowest (kJ/mol) |
| --- | --- | --- |
| 1 | C2-C3-C4-N5 -130°; C4-N5-O6-H14 -178°; C2 on C3 axial; C4 on C3 equatorial; Cl12 on C11 equatorial | 0.0 |
| 2 | C2-C3-C4-N5 -11°; C4-N5-O6-H14 -178°; C2 on C3 axial; C4 on C3 equatorial; Cl12 on C11 equatorial | 3.4 |
| 3 | C2-C3-C4-N5 -138°; C4-N5-O6-H14 -179° | 29.0 |
| 4 | C2-C3-C4-N5 -124°; C4-N5-O6-H14 -178° | 29.8 |